Conformers, computed (isolated molecules, atoms numbered as in the SMILES, hydrogens last, from a machine-learned potential, ±0.4 kJ/mol)

CO[C@@]1(C(=O)O)[C@@H]2CCO[C@H]2C[C@@]1(NC1CCNCC1)[Si](C)(C)C

{"conformer": "1", "shape": "C1-O2-C3-C4 -58°; O2-C3-C4-O5 113°; C3-C4-O6-H28 -27°; C12-C13-N14-C15 -6°; C13-N14-C15-C16 -72°; N14 on C15 equatorial; hydrogen bond O6-H···N14 1.72 Å", "delta_e_kj_per_mol": 0.00}
{"conformer": "2", "shape": "C1-O2-C3-C4 -72°; O2-C3-C4-O5 156°; C3-C4-O6-H28 -179°; C12-C13-N14-C15 -37°; C13-N14-C15-C16 -135°; N14 on C15 equatorial", "delta_e_kj_per_mol": 3.28}
{"conformer": "3", "shape": "C1-O2-C3-C4 -60°; O2-C3-C4-O5 119°; C3-C4-O6-H28 -28°; C12-C13-N14-C15 -20°; C13-N14-C15-C16 91°; N14 on C15 axial; hydrogen bond O6-H···N14 1.81 Å", "delta_e_kj_per_mol": 3.29}
{"conformer": "4", "shape": "C1-O2-C3-C4 -71°; O2-C3-C4-O5 156°; C3-C4-O6-H28 -179°; C12-C13-N14-C15 -36°; C13-N14-C15-C16 105°; N14 on C15 axial", "delta_e_kj_per_mol": 3.87}
{"conformer": "5", "shape": "C1-O2-C3-C4 -78°; O2-C3-C4-O5 154°; C3-C4-O6-H28 5°; C12-C13-N14-C15 -64°; C13-N14-C15-C16 -176°; N14 on C15 equatorial; hydrogen bond O6-H···O2 1.94 Å", "delta_e_kj_per_mol": 9.36}

CO[C@@]1(C(=O)O)C[C@@H](O)C[C@@H](C#CF)c2cnncc21

{"conformer": "1", "shape": "C1-O2-C3-C4 71°; O2-C3-C4-O5 -2°; C3-C4-O6-H24 -178°; C7-C8-O9-H28 55°; hydrogen bond O9-H···O2 2.05 Å", "delta_e_kj_per_mol": 0.00}
{"conformer": "2", "shape": "C1-O2-C3-C4 -168°; O2-C3-C4-O5 -175°; C3-C4-O6-H24 -2°; C7-C8-O9-H28 -72°; hydrogen bond O6-H···O2 1.81 Å", "delta_e_kj_per_mol": 0.25}
{"conformer": "3", "shape": "C1-O2-C3-C4 -47°; O2-C3-C4-O5 105°; C3-C4-O6-H24 176°; C7-C8-O9-H28 -173°", "delta_e_kj_per_mol": 3.50}
{"conformer": "4", "shape": "C1-O2-C3-C4 -70°; O2-C3-C4-O5 149°; C3-C4-O6-H24 5°; C7-C8-O9-H28 -172°; hydrogen bond O6-H···O2 2.02 Å", "delta_e_kj_per_mol": 4.41}
{"conformer": "5", "shape": "C1-O2-C3-C4 72°; O2-C3-C4-O5 -172°; C3-C4-O6-H24 174°; C7-C8-O9-H28 55°; hydrogen bond O9-H···O2 2.05 Å", "delta_e_kj_per_mol": 4.85}

CO[C@@]1(C(=O)O)C[C@@H](O)C[C@H](C#CF)c2cnncc21

{"conformer": "1", "shape": "C1-O2-C3-C4 74°; O2-C3-C4-O5 -10°; C3-C4-O6-H24 -178°; C7-C8-O9-H28 38°; hydrogen bond O9-H···O2 1.91 Å", "delta_e_kj_per_mol": 0.00}
{"conformer": "2", "shape": "C1-O2-C3-C4 70°; O2-C3-C4-O5 -168°; C3-C4-O6-H24 174°; C7-C8-O9-H28 55°; hydrogen bond O9-H···O2 2.07 Å", "delta_e_kj_per_mol": 9.43}
{"conformer": "3", "shape": "C1-O2-C3-C4 -64°; O2-C3-C4-O5 99°; C3-C4-O6-H24 175°; C7-C8-O9-H28 -69°", "delta_e_kj_per_mol": 10.76}
{"conformer": "4", "shape": "C1-O2-C3-C4 71°; O2-C3-C4-O5 -4°; C3-C4-O6-H24 -179°; C7-C8-O9-H28 -72°", "delta_e_kj_per_mol": 13.60}
{"conformer": "5", "shape": "C1-O2-C3-C4 71°; O2-C3-C4-O5 -2°; C3-C4-O6-H24 -177°; C7-C8-O9-H28 68°", "delta_e_kj_per_mol": 16.33}